## Conformers of CS[C@H]1C[C@H](C)CC[C@H]1NC(C)=O, computed (isolated molecules, atoms numbered as in the SMILES, hydrogens last, ±0.1 kcal/mol)

conformer,shape,energy above the lowest (kcal/mol)
1,C1-S2-C3-C4 84°; C8-C9-N10-C11 -82°; C9-N10-C11-C12 177°; S2 on C3 axial; C6 on C5 equatorial; N10 on C9 equatorial,0.00
2,C1-S2-C3-C4 92°; C8-C9-N10-C11 -161°; C9-N10-C11-C12 -170°; S2 on C3 axial; C6 on C5 equatorial; N10 on C9 equatorial,0.57
3,C1-S2-C3-C4 -178°; C8-C9-N10-C11 -77°; C9-N10-C11-C12 -170°; S2 on C3 equatorial; C6 on C5 axial; N10 on C9 axial,1.69
4,C1-S2-C3-C4 141°; C8-C9-N10-C11 -156°; C9-N10-C11-C12 21°; S2 on C3 axial; C6 on C5 equatorial; N10 on C9 equatorial,2.57
5,C1-S2-C3-C4 69°; C8-C9-N10-C11 -78°; C9-N10-C11-C12 -172°; S2 on C3 equatorial; C6 on C5 axial; N10 on C9 axial,3.21